**Calculated geometry of NC(=O)N(N)[C@H]1CC[C@@H]([N+](=O)[O-])O[C@@]1(O)F, C6H11FN4O5 (gas phase, Å, at the energy minimum)**

27
NC(=O)N(N)[C@H]1CC[C@@H]([N+](=O)[O-])O[C@@]1(O)F
F -0.8581 -0.9808 0.8774
H 2.3201 0.9468 -0.3397
H 2.6217 -0.3568 2.1070
H -3.0412 -0.5116 -3.4445
H 1.0671 -0.3940 -1.6687
C 1.2632 1.0722 -0.1049
O 0.4132 -1.7691 3.4039
O -0.7854 -1.3143 -2.8330
C 0.2840 -1.2462 0.1023
H -1.1946 2.2065 -0.5847
C 1.5585 -0.3621 1.8778
H 1.6639 1.7745 1.9091
N -2.5420 0.1228 -2.8512
O 1.3516 -1.3959 0.9806
C 1.0820 1.0076 1.4067
N -1.6260 1.2976 -0.6734
C 0.4834 -0.0322 -0.8258
O 0.1409 -2.4141 -0.5344
H 0.0412 1.1510 1.6874
H -3.0363 0.8137 -2.3179
H -0.1756 -2.2277 -1.4419
O 1.0107 0.2171 4.0523
N -0.7779 0.4393 -1.3876
H 0.9757 2.0491 -0.4902
H -1.8002 0.9119 0.2471
N 0.9164 -0.6843 3.2280
C -1.3563 -0.3211 -2.3817

Rotational constants (GHz): 1.157, 0.358, 0.330